# Calculated heats of reaction (gas phase, 298.15 K, from a machine-learned potential, ±0.7 kcal/mol)

reaction: type, heat of reaction (kcal/mol), ΔG (kcal/mol)
C#Cc1cnc(OC(C)=O)nc1 + [H][H] ⇌ C=Cc1cnc(OC(C)=O)nc1: hydrogenation of the C#C bond to C=C, -41.5, -32.7
C#Cc1cnc(OC(C)=O)nc1 + O ⇌ C#Cc1cnc(O)nc1 + CC(=O)O: hydrolysis of the C(=O)-O bond, -8.0, -8.9
C#Cc1cnc(OC(C)=O)nc1 + C ⇌ C#C + CC(=O)Oc1ncc(C)cn1: exchange of groups with methane, 6.6, 5.9
C#Cc1cnc(OC(C)=O)nc1 + ClCl ⇌ C#Cc1cnc(OC(=O)CCl)nc1 + Cl: chlorination of a saturated carbon, -22.4, -21.4